Computed geometry (gas phase, Å, at the energy minimum):

**CC(=O)C(=O)CC(=O)CC#N, C7H7NO3**

Rotational constants (GHz): 2.131, 0.640, 0.607

18
C7H7NO3
H 2.125 -0.710 -1.134
O 0.588 1.514 -0.390
H -1.684 3.066 1.070
H 0.789 -0.667 1.322
C 2.172 -2.497 -0.056
C 0.130 -1.220 -0.659
H -0.644 -1.706 1.274
N 2.633 -3.175 0.759
H -0.908 3.581 -0.459
C -1.041 0.341 0.858
O -2.079 0.389 1.468
C -0.516 1.576 0.107
C -0.141 -0.870 0.790
O -0.739 -1.150 -1.491
H 1.514 -2.117 -2.020
C 1.544 -1.631 -1.048
H -2.333 2.504 -0.451
C -1.408 2.771 0.060

**O=C(Oc1cccc2ncccc12)C1CCC1, C14H13NO2**

Rotational constants (GHz): 0.979, 0.296, 0.242

30
C14H13NO2
H -1.052 2.629 -2.097
O -1.226 -0.183 0.114
H -2.430 1.921 -0.154
C 1.179 -2.994 0.162
C -0.704 0.962 0.646
O 0.220 0.970 1.411
H 2.859 -0.886 -2.543
C -0.570 -3.389 1.779
H -2.105 3.774 1.510
H 0.385 2.706 -1.048
C -1.270 3.486 0.877
C -1.172 -2.156 1.441
C -0.692 2.864 -1.099
H -0.357 5.023 -0.513
H -2.074 -1.823 1.932
H -0.352 3.479 1.460
C 2.871 -2.690 -1.348
C 0.579 -3.801 1.158
C -0.600 -1.371 0.483
C -1.086 4.218 -0.470
C -1.400 2.165 0.097
H 3.782 -3.068 -1.797
N 2.323 -3.446 -0.426
H -2.035 4.574 -0.865
H -1.028 -4.006 2.539
H 1.056 -4.738 1.402
C 2.349 -1.447 -1.773
C 1.201 -0.980 -1.194
C 0.582 -1.758 -0.191
H 0.766 -0.037 -1.494

**N#C[C@@H]1CNc2oc3c(c21)[C@@H](NN)CC3, C10H12N4O**

Rotational constants (GHz): 0.919, 0.549, 0.386

27
C10H12N4O
H 1.381 -2.984 -1.942
N -2.476 0.723 0.378
H 2.515 0.740 -1.652
H -0.188 -1.410 3.382
H -3.401 1.112 0.268
C -0.663 -0.921 2.532
C 0.134 -0.975 1.284
H -1.729 0.940 3.043
H -1.651 -1.358 2.386
C 1.716 -1.045 -2.660
C 0.794 1.288 -2.682
H 0.857 -1.178 -3.321
C 0.296 0.194 0.627
H 0.233 2.180 1.519
H 2.630 -1.068 -3.245
N -1.598 1.809 0.692
H -1.316 2.291 -0.156
C 1.540 0.307 -1.893
N 1.737 -2.097 -1.610
C -0.398 1.305 1.361
H -0.015 0.930 3.461
C 0.983 -1.510 -0.600
N 0.176 2.059 -3.284
C 0.830 -0.169 -0.658
H -2.214 0.283 -0.499
O 0.571 -2.067 0.555
C -0.744 0.620 2.715

**N#C[C@@H]1CNc2oc3c(c21)[C@H](NN)CC3, C10H12N4O**

Rotational constants (GHz): 0.854, 0.550, 0.379

27
C10H12N4O
C -0.926 -0.606 1.343
C -0.541 -0.079 0.163
H -3.494 0.151 0.176
C 1.982 -0.602 -0.940
H 2.538 -2.700 -0.994
C 0.971 -1.489 0.921
O 0.004 -1.484 1.864
H -3.138 1.671 0.988
C 1.822 -0.688 -2.392
C -1.531 0.931 -0.305
N 2.250 -2.032 1.012
H 3.837 -1.665 -0.359
H -1.720 2.944 -0.404
H 2.274 -3.003 1.292
N -0.990 2.284 -0.152
H -0.151 2.664 -1.967
N 1.705 -0.761 -3.540
C 2.764 -1.832 -0.371
H 2.510 0.330 -0.725
H 0.685 3.213 -0.668
H -2.907 -0.888 2.181
C -2.713 0.715 0.682
N 0.138 2.440 -1.019
H -1.849 0.752 -1.339
C 0.722 -0.686 -0.135
H -2.040 0.524 2.781
C -2.203 -0.104 1.904

**O[C@@H]1CCCCC[C@@H]1C(F)(F)F, C8H13F3O**

Rotational constants (GHz): 1.557, 0.663, 0.591

25
C8H13F3O
H -0.524 1.111 -1.898
H -0.169 -2.819 1.421
C -1.374 -1.532 0.190
C -0.942 0.755 -0.956
C 0.931 -1.012 1.238
O 1.739 -0.280 -0.882
F 1.144 2.988 1.089
C -0.017 -2.054 0.658
H -1.851 -0.943 0.980
H -2.240 -0.787 -1.634
F 1.337 2.659 -1.031
C -1.286 -0.729 -1.108
H 2.014 0.763 0.872
H -0.530 1.119 1.132
H 0.470 -2.547 -0.186
C 1.235 0.191 0.359
C 0.015 1.115 0.185
F -0.518 3.394 -0.211
H -0.545 -1.206 -1.748
H 1.880 -1.495 1.473
H -2.024 -2.391 0.020
H 0.529 -0.631 2.181
H -1.858 1.323 -0.793
H 2.097 0.469 -1.363
C 0.487 2.540 0.010

**FC(F)(F)c1ccc([C@H]2C=C[C@H]([SiH3])C=C2)cc1, C13H13F3Si**

Rotational constants (GHz): 1.576, 0.147, 0.145

30
C13H13F3Si
H 2.044 -1.717 5.083
F -0.007 3.051 -4.641
H -2.781 0.844 -0.230
H 1.229 -3.292 1.024
H -0.598 -2.272 -0.152
Si 1.266 -2.351 3.999
H 1.129 1.344 -3.208
C 1.438 -0.112 2.379
F -1.359 1.489 -5.239
C 0.952 -2.271 1.255
H 0.259 1.526 1.822
H -3.021 2.009 -2.398
C -2.064 1.605 -2.101
C -0.530 -0.291 0.834
C -1.114 2.393 -4.277
C 1.723 -1.579 2.335
C 0.421 0.459 1.730
C 0.404 0.579 -1.339
H 2.081 0.501 2.999
C -0.068 -1.707 0.605
H 1.363 0.180 -1.036
C -1.924 0.950 -0.882
C -0.694 0.430 -0.490
C -0.963 1.743 -2.935
H -1.519 -0.314 1.307
H 2.796 -1.751 2.201
C 0.275 1.230 -2.556
H 1.562 -3.799 3.975
H -0.175 -2.145 4.236
F -2.125 3.268 -4.303